**Computed reaction enthalpies from bond strengths (isolated molecules, 298.15 K, bond dissociation enthalpies in kJ/mol, ±2 kJ/mol)**

CC#CNC(CF)C(=O)O + N → NC(=O)O + CC#CNCCF; broken C-C in CC#CNC(CF)C(=O)O 345.9, N-H in N 448.6; formed C-N in NC(=O)O 435.2, C-H in CC#CNCCF 385.5; ΔH 794.5 - 820.7 = -26.2 kJ/mol

C=COC(=O)CC(F)F + OO → O + C=C(O)OC(=O)CC(F)F; broken H-C in C=COC(=O)CC(F)F 474.6, O-O in OO 209.5; formed H-O in O 496.4, C-O in C=C(O)OC(=O)CC(F)F 479.2; ΔH 684.1 - 975.6 = -291.5 kJ/mol